**Computed isomers of C12H15NO2 (isolated molecules, 298.15 K, machine-learned potential, ±3 kJ/mol)**

isomer,enthalpy above the lowest of these (kJ/mol)
C=CCN(C)C(=O)COc1ccccc1,112.9
C=CCC(=O)N(C)COc1ccccc1,94.6
CC/C=N/C(=O)Cc1ccc(OC)cc1,85.4
CN(CC=O)C(=O)CCc1ccccc1,29.8
CN(CCc1ccccc1)C(=O)CC=O,26.3
Cc1ccc(CC(=O)N(C)CC=O)cc1,23.7
CC(=O)CN(C)C(=O)Cc1ccccc1,0.2
CC(=O)CC(=O)N(C)Cc1ccccc1,0.0